Calculated positions (Å), molecules relaxed and distorted. Atoms in the order of the SMILES, hydrogens last

## NC/C(=N\O)C1CC1

Relaxed:
| atom | x (Å) | y (Å) | z (Å) |
| --- | --- | --- | --- |
| N1 | -2.008 | -0.949 | -0.578 |
| C2 | -1.224 | -0.271 | 0.452 |
| C3 | -0.188 | 0.683 | -0.091 |
| N4 | -0.486 | 1.802 | -0.641 |
| O5 | -1.884 | 2.014 | -0.630 |
| C6 | 1.251 | 0.353 | -0.075 |
| C7 | 1.700 | -1.086 | -0.161 |
| C8 | 1.866 | -0.330 | 1.120 |
| H9 | -2.483 | -0.248 | -1.134 |
| H10 | -1.392 | -1.447 | -1.208 |
| H11 | -1.910 | 0.286 | 1.088 |
| H12 | -0.747 | -1.025 | 1.074 |
| H13 | -1.954 | 2.880 | -1.036 |
| H14 | 1.865 | 1.083 | -0.581 |
| H15 | 2.577 | -1.292 | -0.754 |
| H16 | 0.938 | -1.851 | -0.194 |
| H17 | 2.859 | -0.015 | 1.402 |
| H18 | 1.220 | -0.587 | 1.946 |

23.7 kcal/mol higher:
| atom | x (Å) | y (Å) | z (Å) |
| --- | --- | --- | --- |
| N1 | -1.946 | -0.987 | -0.595 |
| C2 | -1.233 | -0.308 | 0.411 |
| C3 | -0.192 | 0.692 | -0.147 |
| N4 | -0.497 | 1.833 | -0.649 |
| O5 | -1.913 | 2.060 | -0.665 |
| C6 | 1.191 | 0.431 | -0.035 |
| C7 | 1.741 | -1.100 | -0.186 |
| C8 | 1.899 | -0.300 | 1.089 |
| H9 | -2.506 | -0.268 | -1.170 |
| H10 | -1.338 | -1.444 | -1.284 |
| H11 | -1.900 | 0.210 | 1.084 |
| H12 | -0.655 | -0.998 | 1.128 |
| H13 | -1.934 | 2.882 | -1.013 |
| H14 | 1.859 | 1.100 | -0.525 |
| H15 | 2.561 | -1.324 | -0.756 |
| H16 | 0.940 | -1.820 | -0.185 |
| H17 | 2.797 | -0.043 | 1.405 |
| H18 | 1.222 | -0.569 | 1.976 |

## Nc1ccc(CC(=O)[C@H](O)[N+](=O)[O-])cc1

Relaxed:
| atom | x (Å) | y (Å) | z (Å) |
| --- | --- | --- | --- |
| N1 | -2.575 | -2.590 | 2.091 |
| C2 | -1.937 | -1.578 | 1.378 |
| C3 | -1.688 | -1.717 | 0.011 |
| C4 | -1.107 | -0.682 | -0.708 |
| C5 | -0.766 | 0.518 | -0.088 |
| C6 | -0.098 | 1.635 | -0.854 |
| C7 | 1.353 | 1.711 | -0.468 |
| O8 | 1.860 | 2.637 | 0.119 |
| C9 | 2.272 | 0.514 | -0.798 |
| O10 | 3.460 | 0.609 | -0.157 |
| N11 | 2.459 | 0.563 | -2.326 |
| O12 | 1.596 | -0.002 | -2.985 |
| O13 | 3.406 | 1.181 | -2.757 |
| C14 | -1.015 | 0.654 | 1.277 |
| C15 | -1.594 | -0.376 | 2.004 |
| H16 | -2.394 | -2.587 | 3.080 |
| H17 | -2.473 | -3.510 | 1.697 |
| H18 | -1.955 | -2.639 | -0.489 |
| H19 | -0.911 | -0.811 | -1.764 |
| H20 | -0.545 | 2.602 | -0.634 |
| H21 | -0.171 | 1.443 | -1.925 |
| H22 | 1.787 | -0.442 | -0.624 |
| H23 | 3.575 | 1.541 | 0.080 |
| H24 | -0.754 | 1.577 | 1.780 |
| H25 | -1.789 | -0.249 | 3.060 |

12.0 kcal/mol higher:
| atom | x (Å) | y (Å) | z (Å) |
| --- | --- | --- | --- |
| N1 | -2.583 | -2.578 | 2.109 |
| C2 | -1.946 | -1.570 | 1.396 |
| C3 | -1.699 | -1.732 | -0.006 |
| C4 | -1.107 | -0.671 | -0.692 |
| C5 | -0.791 | 0.532 | -0.105 |
| C6 | -0.137 | 1.636 | -0.813 |
| C7 | 1.343 | 1.709 | -0.470 |
| O8 | 1.889 | 2.619 | 0.136 |
| C9 | 2.270 | 0.494 | -0.812 |
| O10 | 3.448 | 0.595 | -0.151 |
| N11 | 2.450 | 0.573 | -2.303 |
| O12 | 1.588 | -0.006 | -2.991 |
| O13 | 3.403 | 1.173 | -2.772 |
| C14 | -0.998 | 0.655 | 1.249 |
| C15 | -1.595 | -0.368 | 2.026 |
| H16 | -2.385 | -2.576 | 3.082 |
| H17 | -2.440 | -3.497 | 1.665 |
| H18 | -1.910 | -2.622 | -0.479 |
| H19 | -0.912 | -0.826 | -1.741 |
| H20 | -0.581 | 2.641 | -0.649 |
| H21 | -0.191 | 1.439 | -1.962 |
| H22 | 1.816 | -0.444 | -0.652 |
| H23 | 3.525 | 1.574 | 0.106 |
| H24 | -0.779 | 1.515 | 1.782 |
| H25 | -1.781 | -0.240 | 3.047 |